A relaxed molecule, calculated positions (nm). Atoms in the order of the SMILES, hydrogens last

C=C[C@H](N/C=C/P(C)C)P(C)C:

31
C=C[C@H](N/C=C/P(C)C)P(C)C
C -0.1076 0.1649 -0.1078
C -0.0233 0.1454 -0.0062
C 0.1064 0.0720 -0.0169
N 0.1339 -0.0058 0.1024
C 0.0640 -0.1219 0.1287
C -0.0469 -0.1663 0.0668
P -0.1266 -0.3171 0.1242
C -0.2987 -0.2556 0.1470
C -0.1515 -0.4034 -0.0363
P 0.2539 0.1851 -0.0421
C 0.2134 0.2523 -0.2075
C 0.2089 0.3298 0.0616
H -0.1980 0.2226 -0.0952
H -0.0886 0.1222 -0.2055
H -0.0454 0.1869 0.0915
H 0.1042 0.0079 -0.1062
H 0.2313 -0.0100 0.1276
H 0.1053 -0.1791 0.2111
H -0.0905 -0.1099 -0.0151
H -0.3655 -0.3400 0.1649
H -0.3337 -0.2007 0.0594
H -0.3024 -0.1899 0.2337
H -0.2164 -0.4897 -0.0214
H -0.1967 -0.3378 -0.1109
H -0.0556 -0.4389 -0.0739
H 0.2265 0.1750 -0.2831
H 0.1114 0.2906 -0.2117
H 0.2828 0.3333 -0.2297
H 0.2022 0.2994 0.1660
H 0.2885 0.4037 0.0531
H 0.1147 0.3753 0.0311